# Reaction thermochemistry, calculated (gas phase, 298.15 K, machine-learned potential, ±0.03 eV)

{"reaction": "C=Cc1ccc(S)nn1 + BrBr → Sc1ccc(C(Br)CBr)nn1", "delta_h_ev": -1.128}
{"reaction": "C=Cc1ccc(S)nn1 + Br → CC(Br)c1ccc(S)nn1", "delta_h_ev": -0.712}
{"reaction": "O=C1NCC1C1CC1 + [H][H] → CC(C)C1CNC1=O", "delta_h_ev": -1.646}
{"reaction": "O=C1NCC1C1CC1 + ClCl → O=C1NCC1C1(Cl)CC1 + Cl", "delta_h_ev": -1.323}
{"reaction": "C#CCC(O)CC1CC1 → C#CCC(=O)CC1CC1 + [H][H]", "delta_h_ev": 0.730}
{"reaction": "C#CCC(O)CC1CC1 → C#CCC=CC1CC1 + O", "delta_h_ev": 0.533}
{"reaction": "COc1ccon1 + ClCl → COc1cc(Cl)on1 + Cl", "delta_h_ev": -1.144}
{"reaction": "COc1ccon1 + ClCl → COc1nocc1Cl + Cl", "delta_h_ev": -1.024}
{"reaction": "CCC1CCOCC1 + ClCl → ClCCC1CCOCC1 + Cl", "delta_h_ev": -1.264}
{"reaction": "CCC1CCOCC1 + ClCl → CCC1CCOCC1Cl + Cl", "delta_h_ev": -1.368}
{"reaction": "CNc1n[nH]cc1O + ClCl → Oc1c[nH]nc1NCCl + Cl", "delta_h_ev": -1.443}
{"reaction": "CNc1n[nH]cc1O + ClCl → CNc1n[nH]c(Cl)c1O + Cl", "delta_h_ev": -1.165}
{"reaction": "CSC1CCCC1Cl + OO → CS(=O)C1CCCC1Cl + O", "delta_h_ev": -2.282}
{"reaction": "CSC1CCCC1Cl + O → CSC1CCCC1O + Cl", "delta_h_ev": 0.164}
{"reaction": "c1ccnnc1 + ClCl → Clc1ccnnc1 + Cl", "delta_h_ev": -1.227}
{"reaction": "c1ccnnc1 + O[N+](=O)[O-] → O=[N+]([O-])c1cccnn1 + O", "delta_h_ev": -1.101}
{"reaction": "S=C=NCc1ccco1 + C → CN=C=S + Cc1ccco1", "delta_h_ev": 0.058}
{"reaction": "S=C=NCc1ccco1 + O[N+](=O)[O-] → O=[N+]([O-])c1coc(CN=C=S)c1 + O", "delta_h_ev": -1.135}
{"reaction": "C#CCNCN + C → C#C + CCNCN", "delta_h_ev": 0.259}
{"reaction": "C#CCNCN + ClCl → C#CCNC(N)Cl + Cl", "delta_h_ev": -1.588}
{"reaction": "COC(=N)CCN + ClCl → COC(=N)CC(N)Cl + Cl", "delta_h_ev": -1.516}
{"reaction": "COC(=N)CCN + C → CCN + COC(C)=N", "delta_h_ev": 0.122}
{"reaction": "OCOCn1cnnn1 → O=COCn1cnnn1 + [H][H]", "delta_h_ev": 0.263}
{"reaction": "OCOCn1cnnn1 + ClCl → OCOCn1nnnc1Cl + Cl", "delta_h_ev": -1.061}